Conformers, calculated (gas phase, atoms numbered as in the SMILES, hydrogens last, ±0.1 kcal/mol):

**CC(=O)NC(=O)[C@H]1CC[C@@H](CC(F)F)N1**

| conformer | shape | ΔE (kcal/mol) |
| --- | --- | --- |
| 1 | C1-C2-N4-C5 0°; C2-N4-C5-O6 1°; N4-C5-C7-C8 -125°; C9-C10-C11-C12 176°; C10-C11-C12-F13 174°; hydrogen bond N4-H···N15 2.10 Å | 0.00 |
| 2 | C1-C2-N4-C5 0°; C2-N4-C5-O6 -1°; N4-C5-C7-C8 -115°; C9-C10-C11-C12 -72°; C10-C11-C12-F13 67°; hydrogen bond N4-H···N15 2.10 Å | 1.30 |
| 3 | C1-C2-N4-C5 0°; C2-N4-C5-O6 -1°; N4-C5-C7-C8 -100°; C9-C10-C11-C12 -81°; C10-C11-C12-F13 61°; hydrogen bond N4-H···N15 2.14 Å | 1.92 |
| 4 | C1-C2-N4-C5 -1°; C2-N4-C5-O6 2°; N4-C5-C7-C8 75°; C9-C10-C11-C12 -73°; C10-C11-C12-F13 66°; hydrogen bond N15-H···O6 2.13 Å | 3.64 |
| 5 | C1-C2-N4-C5 -1°; C2-N4-C5-O6 1°; N4-C5-C7-C8 76°; C9-C10-C11-C12 -69°; C10-C11-C12-F13 -54°; hydrogen bond N15-H···O6 2.13 Å | 3.66 |

**CC(=O)[C@]12SC[C@H](Cc3cnccc3S(C)(=O)=O)[C@H]1[C@H]2C**

| conformer | shape | ΔE (kcal/mol) |
| --- | --- | --- |
| 1 | C1-C2-C4-S5 -8°; C6-C7-C8-C9 64°; C7-C8-C9-C10 -93°; C13-C14-S15-C16 -102° | 0.00 |
| 2 | C1-C2-C4-S5 -10°; C6-C7-C8-C9 63°; C7-C8-C9-C10 -91°; C13-C14-S15-C16 -102° | 0.27 |
| 3 | C1-C2-C4-S5 -11°; C6-C7-C8-C9 168°; C7-C8-C9-C10 92°; C13-C14-S15-C16 100° | 0.32 |
| 4 | C1-C2-C4-S5 1°; C6-C7-C8-C9 62°; C7-C8-C9-C10 50°; C13-C14-S15-C16 -104° | 1.08 |
| 5 | C1-C2-C4-S5 -10°; C6-C7-C8-C9 57°; C7-C8-C9-C10 -109°; C13-C14-S15-C16 -34° | 2.55 |

**CC(=O)[C@]12SC[C@H](Cc3cnccc3S(C)(=O)=O)[C@H]1[C@@H]2C**

| conformer | shape | ΔE (kcal/mol) |
| --- | --- | --- |
| 1 | C1-C2-C4-S5 -23°; C6-C7-C8-C9 66°; C7-C8-C9-C10 -92°; C13-C14-S15-C16 -102° | 0.00 |
| 2 | C1-C2-C4-S5 -23°; C6-C7-C8-C9 58°; C7-C8-C9-C10 -107°; C13-C14-S15-C16 -35° | 2.42 |
| 3 | C1-C2-C4-S5 -24°; C6-C7-C8-C9 62°; C7-C8-C9-C10 66°; C13-C14-S15-C16 106° | 2.78 |
| 4 | C1-C2-C4-S5 -26°; C6-C7-C8-C9 178°; C7-C8-C9-C10 84°; C13-C14-S15-C16 -109° | 2.95 |
| 5 | C1-C2-C4-S5 69°; C6-C7-C8-C9 -179°; C7-C8-C9-C10 -66°; C13-C14-S15-C16 -107° | 4.43 |

**NCC(=S)OCF**

| conformer | shape | ΔE (kcal/mol) |
| --- | --- | --- |
| 1 | H8-N1-C2-C3 -58°; N1-C2-C3-S4 -109°; C2-C3-O5-C6 -175°; C3-O5-C6-F7 82° | 0.00 |
| 2 | H8-N1-C2-C3 57°; N1-C2-C3-S4 116°; C2-C3-O5-C6 180°; C3-O5-C6-F7 82° | 0.23 |
| 3 | H8-N1-C2-C3 164°; N1-C2-C3-S4 -22°; C2-C3-O5-C6 176°; C3-O5-C6-F7 -179° | 0.79 |
| 4 | H8-N1-C2-C3 68°; N1-C2-C3-S4 133°; C2-C3-O5-C6 -179°; C3-O5-C6-F7 82° | 1.42 |
| 5 | H8-N1-C2-C3 177°; N1-C2-C3-S4 104°; C2-C3-O5-C6 -3°; C3-O5-C6-F7 -76° | 5.26 |

**CC[C@H]([C@H]([C@H]1C[C@H](N)CC[C@@H]1[Si](C)(C)C)N(C)C)[C@H]1CCNN1**

| conformer | shape | ΔE (kcal/mol) |
| --- | --- | --- |
| 1 | C1-C2-C3-C4 52°; C2-C3-C4-C5 171°; C3-C4-C5-C6 -41°; C6-C7-N8-H35 179°; C10-C11-Si12-C13 53°; C4 on C5 equatorial; N8 on C7 axial; Si12 on C11 equatorial | 0.00 |
| 2 | C1-C2-C3-C4 -65°; C2-C3-C4-C5 -92°; C3-C4-C5-C6 55°; C6-C7-N8-H35 -57°; C10-C11-Si12-C13 46° | 3.20 |
| 3 | C1-C2-C3-C4 -139°; C2-C3-C4-C5 55°; C3-C4-C5-C6 41°; C6-C7-N8-H35 -60°; C10-C11-Si12-C13 -71° | 3.28 |
| 4 | C1-C2-C3-C4 -160°; C2-C3-C4-C5 -90°; C3-C4-C5-C6 53°; C6-C7-N8-H35 -179°; C10-C11-Si12-C13 -67° | 4.13 |
| 5 | C1-C2-C3-C4 -99°; C2-C3-C4-C5 173°; C3-C4-C5-C6 -34°; C6-C7-N8-H35 59°; C10-C11-Si12-C13 -65°; C4 on C5 equatorial; N8 on C7 axial; Si12 on C11 equatorial | 5.51 |

**CC[C@H]([C@H]([C@H]1C[C@@H](N)CC[C@@H]1[Si](C)(C)C)N(C)C)[C@@H]1CCNN1**

| conformer | shape | ΔE (kcal/mol) |
| --- | --- | --- |
| 1 | C1-C2-C3-C4 -120°; C2-C3-C4-C5 61°; C3-C4-C5-C6 -72°; C6-C7-N8-H35 180°; C10-C11-Si12-C13 155°; C4 on C5 equatorial; N8 on C7 equatorial; Si12 on C11 equatorial | 0.00 |
| 2 | C1-C2-C3-C4 -143°; C2-C3-C4-C5 58°; C3-C4-C5-C6 37°; C6-C7-N8-H35 -56°; C10-C11-Si12-C13 -82°; C4 on C5 equatorial; N8 on C7 equatorial; Si12 on C11 equatorial | 3.42 |
| 3 | C1-C2-C3-C4 -120°; C2-C3-C4-C5 63°; C3-C4-C5-C6 -65°; C6-C7-N8-H35 180°; C10-C11-Si12-C13 157°; C4 on C5 equatorial; N8 on C7 equatorial; Si12 on C11 equatorial | 5.75 |
| 4 | C1-C2-C3-C4 -176°; C2-C3-C4-C5 160°; C3-C4-C5-C6 -12°; C6-C7-N8-H35 65°; C10-C11-Si12-C13 156°; C4 on C5 equatorial; N8 on C7 equatorial; Si12 on C11 equatorial | 6.69 |
| 5 | C1-C2-C3-C4 -96°; C2-C3-C4-C5 -79°; C3-C4-C5-C6 -75°; C6-C7-N8-H35 -57°; C10-C11-Si12-C13 -76°; C4 on C5 equatorial; N8 on C7 equatorial; Si12 on C11 equatorial | 9.20 |